Computed conformers (isolated molecules, atoms numbered as in the SMILES, hydrogens last, ±0.4 kJ/mol):

**C#CCC/C(=N/CBr)OC**

conformer	shape	energy above the lowest (kJ/mol)
1	C2-C3-C4-C5 180°; C3-C4-C5-N6 -1°; C5-N6-C7-Br8 -78°; C4-C5-O9-C10 -4°	0.0
2	C2-C3-C4-C5 -64°; C3-C4-C5-N6 -69°; C5-N6-C7-Br8 80°; C4-C5-O9-C10 -1°	5.6
3	C2-C3-C4-C5 -65°; C3-C4-C5-N6 -73°; C5-N6-C7-Br8 -80°; C4-C5-O9-C10 2°	5.9
4	C2-C3-C4-C5 -180°; C3-C4-C5-N6 -1°; C5-N6-C7-Br8 179°; C4-C5-O9-C10 -1°	6.0
5	C2-C3-C4-C5 -177°; C3-C4-C5-N6 -92°; C5-N6-C7-Br8 -80°; C4-C5-O9-C10 13°	6.0

**C#CCC/C(=N\CBr)OC**

conformer	shape	energy above the lowest (kJ/mol)
1	C2-C3-C4-C5 63°; C3-C4-C5-N6 -111°; C5-N6-C7-Br8 -80°; C4-C5-O9-C10 -178°	0.0
2	C2-C3-C4-C5 -178°; C3-C4-C5-N6 -99°; C5-N6-C7-Br8 -83°; C4-C5-O9-C10 -178°	4.3
3	C2-C3-C4-C5 60°; C3-C4-C5-N6 -141°; C5-N6-C7-Br8 83°; C4-C5-O9-C10 -179°	5.8